# Vibrations (calculated, isolated molecules, harmonic)

## c1cnc2c(c1)OCCC2, C8H9NO

Frequencies (harmonic, cm-1): 99, 146, 293, 309, 378, 442, 466, 487, 552, 581, 624, 727, 739, 815, 851, 885, 897, 942, 956, 988, 1027, 1068, 1100, 1105, 1138, 1204, 1218, 1232, 1269, 1274, 1309, 1312, 1373, 1382, 1413, 1476, 1488, 1493, 1498, 1519, 1621, 1641, 3020, 3039, 3052, 3102, 3109, 3126, 3180, 3199, 3213
Zero-point energy: 4.301 eV
Entropy at 298.15 K (vibrations below 60 cm^-1 counted as 60): 358.3 J/(mol K)
Rotational constants (GHz): 2.898, 1.225, 0.888

## CCOC(=O)c1cccc(S)c1, C9H10O2S

Frequencies (harmonic, cm-1): 30, 82, 97, 99, 124, 176, 192, 198, 267, 303, 336, 394, 413, 427, 510, 519, 669, 690, 751, 759, 814, 826, 880, 917, 918, 936, 939, 998, 1015, 1067, 1110, 1126, 1147, 1166, 1188, 1189, 1300, 1306, 1316, 1338, 1404, 1436, 1464, 1496, 1508, 1510, 1528, 1624, 1642, 1774, 2718, 3053, 3070, 3113, 3134, 3142, 3182, 3199, 3201, 3227
Zero-point energy: 4.647 eV
Entropy at 298.15 K (vibrations below 60 cm^-1 counted as 60): 457.4 J/(mol K)
Rotational constants (GHz): 2.146, 0.371, 0.317